# Conformers, computed (gas phase, atoms numbered as in the SMILES, hydrogens last, machine-learned potential, ±0.1 kcal/mol)

## C[C@H](CCc1ccccc1)Cc1ccccc1

| conformer | shape | energy above the lowest (kcal/mol) |
| --- | --- | --- |
| 1 | C1-C2-C3-C4 66°; C2-C3-C4-C5 57°; C3-C4-C5-C6 -115°; C1-C2-C11-C12 -176°; C2-C11-C12-C13 66° | 0.00 |
| 2 | C1-C2-C3-C4 174°; C2-C3-C4-C5 -53°; C3-C4-C5-C6 -67°; C1-C2-C11-C12 -64°; C2-C11-C12-C13 -69° | 0.01 |
| 3 | C1-C2-C3-C4 176°; C2-C3-C4-C5 -51°; C3-C4-C5-C6 118°; C1-C2-C11-C12 -64°; C2-C11-C12-C13 106° | 0.08 |
| 4 | C1-C2-C3-C4 64°; C2-C3-C4-C5 60°; C3-C4-C5-C6 -110°; C1-C2-C11-C12 -61°; C2-C11-C12-C13 -69° | 0.43 |
| 5 | C1-C2-C3-C4 62°; C2-C3-C4-C5 173°; C3-C4-C5-C6 -91°; C1-C2-C11-C12 -64°; C2-C11-C12-C13 -72° | 0.87 |

## C[C@H](CCc1ccccc1)O[N+](=O)[O-]

| conformer | shape | energy above the lowest (kcal/mol) |
| --- | --- | --- |
| 1 | C1-C2-C3-C4 -179°; C2-C3-C4-C5 -54°; C3-C4-C5-C6 -73°; C1-C2-O11-N12 -81°; C2-O11-N12-O13 -180° | 0.00 |
| 2 | C1-C2-C3-C4 177°; C2-C3-C4-C5 -176°; C3-C4-C5-C6 91°; C1-C2-O11-N12 -78°; C2-O11-N12-O13 177° | 1.06 |
| 3 | C1-C2-C3-C4 66°; C2-C3-C4-C5 55°; C3-C4-C5-C6 -121°; C1-C2-O11-N12 -160°; C2-O11-N12-O13 5° | 1.26 |
| 4 | C1-C2-C3-C4 71°; C2-C3-C4-C5 177°; C3-C4-C5-C6 90°; C1-C2-O11-N12 -160°; C2-O11-N12-O13 6° | 1.69 |
| 5 | C1-C2-C3-C4 -56°; C2-C3-C4-C5 -175°; C3-C4-C5-C6 -86°; C1-C2-O11-N12 -160°; C2-O11-N12-O13 -175° | 1.83 |

## C[C@H](CCc1ccccc1)S(C)(=O)=O

| conformer | shape | energy above the lowest (kcal/mol) |
| --- | --- | --- |
| 1 | C1-C2-C3-C4 164°; C2-C3-C4-C5 -57°; C3-C4-C5-C6 -75°; C1-C2-S11-C12 -57° | 0.00 |
| 2 | C1-C2-C3-C4 70°; C2-C3-C4-C5 62°; C3-C4-C5-C6 -106°; C1-C2-S11-C12 -168° | 0.36 |
| 3 | C1-C2-C3-C4 164°; C2-C3-C4-C5 -59°; C3-C4-C5-C6 -78°; C1-C2-S11-C12 66° | 0.59 |
| 4 | C1-C2-C3-C4 58°; C2-C3-C4-C5 174°; C3-C4-C5-C6 -96°; C1-C2-S11-C12 -177° | 1.33 |
| 5 | C1-C2-C3-C4 67°; C2-C3-C4-C5 177°; C3-C4-C5-C6 88°; C1-C2-S11-C12 -62° | 1.47 |

## C[C@H](CCc1ccccc1)[N+](=O)[O-]

| conformer | shape | energy above the lowest (kcal/mol) |
| --- | --- | --- |
| 1 | C1-C2-C3-C4 179°; C2-C3-C4-C5 -63°; C3-C4-C5-C6 -76°; C1-C2-N11-O12 65° | 0.00 |
| 2 | C1-C2-C3-C4 -178°; C2-C3-C4-C5 -178°; C3-C4-C5-C6 -87°; C1-C2-N11-O12 -119° | 0.86 |
| 3 | C1-C2-C3-C4 65°; C2-C3-C4-C5 58°; C3-C4-C5-C6 -112°; C1-C2-N11-O12 -125° | 1.58 |
| 4 | C1-C2-C3-C4 -62°; C2-C3-C4-C5 -178°; C3-C4-C5-C6 -89°; C1-C2-N11-O12 17° | 1.90 |
| 5 | C1-C2-C3-C4 66°; C2-C3-C4-C5 178°; C3-C4-C5-C6 88°; C1-C2-N11-O12 -139° | 2.11 |

## C[C@H](CCl)C(C)(C)C

| conformer | shape | energy above the lowest (kcal/mol) |
| --- | --- | --- |
| 1 | C1-C2-C3-Cl4 70°; C1-C2-C5-C6 -167° | 0.00 |
| 2 | C1-C2-C3-Cl4 -63°; C1-C2-C5-C6 166° | 0.95 |

## C[C@H](CCl)OS(=O)(=O)O

| conformer | shape | energy above the lowest (kcal/mol) |
| --- | --- | --- |
| 1 | C1-C2-C3-Cl4 176°; C1-C2-O5-S6 -99°; C2-O5-S6-O7 179°; O5-S6-O9-H16 -65° | 0.00 |
| 2 | C1-C2-C3-Cl4 -61°; C1-C2-O5-S6 -165°; C2-O5-S6-O7 164°; O5-S6-O9-H16 -73° | 0.49 |
| 3 | C1-C2-C3-Cl4 67°; C1-C2-O5-S6 -143°; C2-O5-S6-O7 -39°; O5-S6-O9-H16 84° | 0.58 |
| 4 | C1-C2-C3-Cl4 -55°; C1-C2-O5-S6 -70°; C2-O5-S6-O7 -160°; O5-S6-O9-H16 85° | 1.57 |